Vibrations, computed (isolated molecules, harmonic):

CC(=O)N[C@@H]1CC[C@@H](C(C)C)[C@@H](NC(C)=O)C1, C13H24N2O2

Harmonic vibrations (cm^-1): 22, 40, 48, 52, 58, 61, 68, 75, 114, 135, 171, 204, 225, 228, 252, 268, 273, 340, 348, 363, 375, 400, 410, 440, 448, 454, 481, 530, 573, 601, 624, 641, 657, 703, 806, 840, 876, 902, 926, 931, 952, 968, 976, 990, 1002, 1008, 1026, 1034, 1059, 1060, 1074, 1092, 1108, 1136, 1150, 1171, 1195, 1203, 1221, 1243, 1260, 1270, 1280, 1306, 1315, 1338, 1350, 1356, 1364, 1373, 1383, 1396, 1404, 1406, 1407, 1418, 1424, 1428, 1477, 1478, 1487, 1493, 1495, 1495, 1498, 1505, 1506, 1512, 1526, 1543, 1548, 1740, 1742, 2989, 3003, 3013, 3015, 3020, 3027, 3031, 3050, 3054, 3055, 3087, 3095, 3098, 3101, 3102, 3104, 3122, 3125, 3131, 3134, 3156, 3159, 3652, 3654
Zero-point energy: 958 kJ/mol
Entropy at 298.15 K (vibrations below 60 cm^-1 counted as 60): 608.6 J/(mol K)
Rotational constants (GHz): 0.611, 0.279, 0.218

CC(=O)N[C@@H]1CC[C@@H](C(C)C)[C@H](NC(C)=O)C1, C13H24N2O2

Harmonic vibrations (cm^-1): 7, 40, 43, 46, 50, 54, 63, 78, 102, 137, 184, 209, 226, 248, 249, 267, 276, 295, 320, 352, 364, 403, 415, 435, 461, 470, 492, 515, 542, 595, 625, 629, 651, 685, 794, 829, 882, 916, 931, 944, 954, 968, 978, 990, 1005, 1013, 1032, 1058, 1059, 1062, 1076, 1103, 1117, 1131, 1163, 1178, 1187, 1202, 1222, 1249, 1258, 1274, 1280, 1313, 1322, 1326, 1352, 1361, 1370, 1377, 1391, 1402, 1404, 1405, 1408, 1412, 1420, 1427, 1479, 1479, 1488, 1494, 1495, 1495, 1496, 1504, 1506, 1518, 1519, 1542, 1549, 1741, 1743, 2958, 2999, 3017, 3026, 3030, 3032, 3038, 3046, 3056, 3056, 3073, 3085, 3095, 3104, 3104, 3107, 3112, 3117, 3137, 3138, 3151, 3153, 3642, 3651
Zero-point energy: 957 kJ/mol
Entropy at 298.15 K (vibrations below 60 cm^-1 counted as 60): 611.1 J/(mol K)
Rotational constants (GHz): 0.607, 0.262, 0.202

CC(=O)N[C@@H]1CC[C@H](C(C)C)[C@H](NC(C)=O)C1, C13H24N2O2

Harmonic vibrations (cm^-1): 27, 32, 43, 47, 52, 61, 64, 75, 114, 141, 190, 204, 236, 258, 267, 276, 293, 319, 344, 372, 379, 389, 407, 421, 452, 468, 492, 518, 578, 600, 634, 642, 654, 696, 803, 820, 878, 913, 924, 931, 953, 964, 972, 981, 992, 1010, 1017, 1058, 1059, 1066, 1075, 1103, 1112, 1118, 1169, 1177, 1187, 1193, 1208, 1246, 1255, 1278, 1289, 1308, 1321, 1328, 1340, 1353, 1374, 1380, 1389, 1398, 1403, 1404, 1408, 1418, 1420, 1432, 1480, 1480, 1491, 1493, 1494, 1496, 1496, 1507, 1509, 1512, 1529, 1543, 1548, 1740, 1743, 3009, 3012, 3024, 3029, 3031, 3034, 3035, 3049, 3050, 3056, 3057, 3076, 3093, 3097, 3104, 3106, 3119, 3140, 3143, 3146, 3146, 3149, 3650, 3650
Zero-point energy: 958 kJ/mol
Entropy at 298.15 K (vibrations below 60 cm^-1 counted as 60): 606.1 J/(mol K)
Rotational constants (GHz): 0.633, 0.273, 0.217

CC(=O)N(CO)[C@@]1(C)CC[C@@](CO)(CCCc2ccnc(O)n2)C1, C17H27N3O4

Harmonic vibrations (cm^-1): 23, 34, 48, 58, 65, 76, 84, 104, 108, 132, 161, 175, 191, 207, 211, 226, 239, 244, 263, 268, 286, 301, 322, 365, 377, 387, 389, 405, 419, 442, 448, 465, 473, 491, 504, 532, 542, 561, 589, 600, 615, 646, 665, 691, 736, 750, 784, 798, 811, 825, 837, 860, 887, 909, 927, 949, 959, 976, 988, 1001, 1005, 1014, 1020, 1021, 1027, 1036, 1062, 1072, 1078, 1096, 1109, 1116, 1126, 1128, 1150, 1153, 1198, 1200, 1212, 1224, 1227, 1249, 1254, 1271, 1275, 1290, 1302, 1309, 1319, 1327, 1338, 1342, 1364, 1367, 1373, 1383, 1387, 1389, 1403, 1413, 1421, 1434, 1459, 1468, 1484, 1486, 1487, 1491, 1496, 1505, 1506, 1506, 1512, 1514, 1517, 1520, 1563, 1616, 1651, 1723, 3004, 3011, 3028, 3031, 3038, 3042, 3045, 3047, 3066, 3077, 3078, 3087, 3093, 3094, 3096, 3116, 3126, 3128, 3132, 3134, 3138, 3160, 3179, 3217, 3801, 3827, 3842
Zero-point energy: 1155 kJ/mol
Entropy at 298.15 K (vibrations below 60 cm^-1 counted as 60): 673.6 J/(mol K)
Rotational constants (GHz): 0.281, 0.230, 0.145

CC(=O)N(CO)[C@@]1(C)CC[C@](CO)(CCCc2ccnc(O)n2)C1, C17H27N3O4

Harmonic vibrations (cm^-1): 18, 31, 40, 51, 56, 83, 100, 110, 121, 155, 178, 189, 198, 207, 215, 221, 242, 270, 278, 284, 308, 331, 355, 377, 381, 393, 405, 429, 436, 450, 459, 467, 503, 509, 538, 582, 591, 597, 610, 616, 620, 656, 662, 743, 749, 752, 786, 797, 818, 826, 828, 861, 884, 912, 930, 946, 953, 972, 983, 1004, 1008, 1009, 1016, 1036, 1039, 1051, 1055, 1074, 1075, 1086, 1107, 1112, 1114, 1127, 1131, 1162, 1193, 1212, 1216, 1240, 1242, 1257, 1265, 1274, 1277, 1298, 1300, 1314, 1318, 1336, 1345, 1366, 1368, 1380, 1389, 1390, 1395, 1400, 1408, 1415, 1429, 1445, 1459, 1473, 1480, 1485, 1491, 1493, 1501, 1504, 1508, 1510, 1516, 1522, 1525, 1550, 1568, 1626, 1646, 1722, 3008, 3015, 3028, 3038, 3042, 3044, 3048, 3048, 3063, 3063, 3070, 3097, 3098, 3110, 3120, 3120, 3120, 3124, 3135, 3146, 3170, 3176, 3179, 3215, 3523, 3696, 3829
Zero-point energy: 1158 kJ/mol
Entropy at 298.15 K (vibrations below 60 cm^-1 counted as 60): 662.1 J/(mol K)
Rotational constants (GHz): 0.590, 0.104, 0.097

O=C(N[C@@H]1C[C@@H](CCO)[C@@H]2C[C@@H]21)c1ocnc1Cl, C12H15ClN2O3

Harmonic vibrations (cm^-1): 10, 28, 43, 53, 69, 100, 149, 165, 178, 218, 228, 265, 268, 286, 300, 332, 338, 391, 432, 448, 486, 502, 535, 588, 631, 632, 685, 738, 769, 778, 807, 837, 847, 869, 881, 886, 948, 950, 953, 989, 996, 1036, 1053, 1059, 1065, 1088, 1098, 1108, 1119, 1132, 1148, 1180, 1198, 1207, 1212, 1220, 1234, 1262, 1282, 1300, 1312, 1326, 1339, 1360, 1366, 1378, 1397, 1407, 1417, 1461, 1474, 1489, 1507, 1531, 1534, 1561, 1603, 1740, 3011, 3024, 3034, 3046, 3053, 3079, 3122, 3132, 3134, 3168, 3193, 3227, 3289, 3616, 3853
Zero-point energy: 699 kJ/mol
Entropy at 298.15 K (vibrations below 60 cm^-1 counted as 60): 550.9 J/(mol K)
Rotational constants (GHz): 0.774, 0.192, 0.175